**Tautomers (computed, gas phase, 298.15 K, machine-learned potential, ±1.9 kJ/mol)**

tautomer A	tautomer B	ΔH (A to B) (kJ/mol)	ΔG (A to B) (kJ/mol)	B at equilibrium (%)
COCCOCOCC(C)=O	C=C(O)COCOCCOC	51.5	54.8	<1
COCCOCOCC(C)=O	COCCOCOC=C(C)O	30.7	31.8	<1
COCOCC(=O)OC	COCOC=C(O)OC	104.7	109.1	<1
COCOCC(N)=O	COCOC=C(N)O	100.9	102.9	<1
COCOCC(N)=O	COCOCC(=N)O	50.3	51.9	<1
CP(C)COCOCC(=O)O	CP(C)COCOC=C(O)O	98.5	99.1	<1